**Enthalpies of isomers (computed, gas phase, 298.15 K)**

C7H11NO (±0.19 kcal/mol):

{"isomer": "C=CC/C=N\\C[C@H]1CO1", "enthalpy_above_the_lowest_of_these_kcal_per_mol": 3.4}
{"isomer": "C=CC/C=N/C[C@H]1CO1", "enthalpy_above_the_lowest_of_these_kcal_per_mol": 0.0}

C6H11NO2 (±0.19 kcal/mol):

{"isomer": "CC(C)[C@H]1C[C@H]1[N+](=O)[O-]", "enthalpy_above_the_lowest_of_these_kcal_per_mol": 1.7}
{"isomer": "CC(C)[C@H]1C[C@@H]1[N+](=O)[O-]", "enthalpy_above_the_lowest_of_these_kcal_per_mol": 0.0}

C10H12N2S (±0.6 kcal/mol):

{"isomer": "N#C[C@](N)(Cc1cccs1)C1CC1", "enthalpy_above_the_lowest_of_these_kcal_per_mol": 20.6}
{"isomer": "C=CCC[C@](N)(C#N)c1cccs1", "enthalpy_above_the_lowest_of_these_kcal_per_mol": 17.7}
{"isomer": "CSc1cccc(C#N)c1N(C)C", "enthalpy_above_the_lowest_of_these_kcal_per_mol": 12.4}
{"isomer": "CN(C)c1ccc2c(S)c[nH]c2c1", "enthalpy_above_the_lowest_of_these_kcal_per_mol": 0.0}

C10H14O4 (±0.6 kcal/mol):

{"isomer": "COCCC(=O)C[C@H](O)c1ccco1", "enthalpy_above_the_lowest_of_these_kcal_per_mol": 23.9}
{"isomer": "COC(CO)(OC)Oc1ccccc1", "enthalpy_above_the_lowest_of_these_kcal_per_mol": 18.3}
{"isomer": "CC(=O)C/C=C\\C(=O)OCCC(C)=O", "enthalpy_above_the_lowest_of_these_kcal_per_mol": 0.0}

C11H11NO3 (±0.2 kcal/mol):

{"isomer": "C=C/C=C(/O)Cc1ccc([N+](=O)[O-])cc1", "enthalpy_above_the_lowest_of_these_kcal_per_mol": 0.6}
{"isomer": "C=C/C=C(\\O)Cc1ccc([N+](=O)[O-])cc1", "enthalpy_above_the_lowest_of_these_kcal_per_mol": 0.0}

C9H11BO4 (±0.6 kcal/mol):

{"isomer": "C=C(CO/C=C\\B(O)O)c1ccco1", "enthalpy_above_the_lowest_of_these_kcal_per_mol": 54.4}
{"isomer": "COc1c(B(O)O)cccc1C(C)=O", "enthalpy_above_the_lowest_of_these_kcal_per_mol": 24.0}
{"isomer": "COc1ccc(B(O)O)c(C(C)=O)c1", "enthalpy_above_the_lowest_of_these_kcal_per_mol": 15.8}
{"isomer": "CC(=O)Oc1cccc(CB(O)O)c1", "enthalpy_above_the_lowest_of_these_kcal_per_mol": 0.0}

C9H9BrOS (±0.2 kcal/mol):

{"isomer": "C[S@](=O)/C=C\\c1cccc(Br)c1", "enthalpy_above_the_lowest_of_these_kcal_per_mol": 4.1}
{"isomer": "C[S@](=O)/C=C/c1cccc(Br)c1", "enthalpy_above_the_lowest_of_these_kcal_per_mol": 0.0}

C7H14O3S2 (±0.2 kcal/mol):

{"isomer": "CO[C@H]1CSC[C@H](S(C)(=O)=O)C1", "enthalpy_above_the_lowest_of_these_kcal_per_mol": 0.5}
{"isomer": "CO[C@H]1CSC[C@@H](S(C)(=O)=O)C1", "enthalpy_above_the_lowest_of_these_kcal_per_mol": 0.0}